## Bond strengths of CCOC1Cc2cc(CNc3nnco3)cnc2CN1 (calculated, gas phase, 298.15 K, some bonds left out, ±0.7 kcal/mol)

bond	radicals formed	bond dissociation enthalpy (kcal/mol)
C-N	[CH2]c1cnc2c(c1)CC(OCC)NC2 + [NH]c1nnco1	64.0
C-H	CCOC1Cc2cc(CNc3nnco3)cnc2[CH]N1 + [H]	77.5
C-H	CCOC1Cc2cc([CH]Nc3nnco3)cnc2CN1 + [H]	83.4
C-O	CC[O] + [CH]1Cc2cc(CNc3nnco3)cnc2CN1	83.9
C-O	[CH2]C + [O]C1Cc2cc(CNc3nnco3)cnc2CN1	87.0
C-C	[CH3] + [CH2]OC1Cc2cc(CNc3nnco3)cnc2CN1	87.3
C-H	CCOC1[CH]c2cc(CNc3nnco3)cnc2CN1 + [H]	89.3
N-H	CCOC1Cc2cc(C[N]c3nnco3)cnc2CN1 + [H]	91.5
C-H	CCO[C]1Cc2cc(CNc3nnco3)cnc2CN1 + [H]	94.3
C-H	C[CH]OC1Cc2cc(CNc3nnco3)cnc2CN1 + [H]	95.4
N-H	CCOC1Cc2cc(CNc3nnco3)cnc2C[N]1 + [H]	95.8
C-H	[CH2]COC1Cc2cc(CNc3nnco3)cnc2CN1 + [H]	102.7
C-H	CCOC1Cc2cc(CNc3nnco3)[c]nc2CN1 + [H]	106.3
C-H	CCOC1Cc2[c]c(CNc3nnco3)cnc2CN1 + [H]	113.0
C-N	CCOC1Cc2cc(C[NH])cnc2CN1 + [c]1nnco1	115.4
C-H	CCOC1Cc2cc(CNc3nn[c]o3)cnc2CN1 + [H]	120.7